**Enthalpies of homolysis, computed (gas phase, 298.15 K, machine-learned potential, ±0.019 eV)**

COC=CCOC:

bond: radicals formed | enthalpy of homolysis (eV)
C-O: [CH3] + COCC=C[O] | 2.713
C-O: [CH2]C=COC + C[O] | 3.057
C-H: CO[CH]C=COC + [H] | 3.596
C-O: COC=CC[O] + [CH3] | 3.642
C-H: [CH2]OCC=COC + [H] | 4.163
C-C: [CH]=COC + [CH2]OC | 4.264
C-H: [CH2]OC=CCOC + [H] | 4.272
C-O: C[O] + [CH]=CCOC | 4.389
C-H: CO[C]=CCOC + [H] | 4.767
C-H: COC=[C]COC + [H] | 4.805

COC=CCc1ccccc1:

C-O: [CH3] + [O]C=CCc1ccccc1 | 2.608
C-H: COC=C[CH]c1ccccc1 + [H] | 3.535
C-C: [CH2]C=COC + [c]1ccccc1 | 3.794
C-C: [CH]=COC + [CH2]c1ccccc1 | 3.872
C-H: [CH2]OC=CCc1ccccc1 + [H] | 4.249
C-O: C[O] + [CH]=CCc1ccccc1 | 4.365
C-H: CO[C]=CCc1ccccc1 + [H] | 4.753
C-H: COC=[C]Cc1ccccc1 + [H] | 4.762
C-H: COC=CCc1c[c]ccc1 + [H] | 4.871
C-H: COC=CCc1cc[c]cc1 + [H] | 4.893
C-H: COC=CCc1[c]cccc1 + [H] | 4.897

COC=CN:

C-O: [CH3] + NC=C[O] | 2.028
N-H: COC=C[NH] + [H] | 3.618
C-H: [CH2]OC=CN + [H] | 4.171
C-O: C[O] + [CH]=CN | 4.291
C-N: [CH]=COC + [NH2] | 4.338
C-H: COC=[C]N + [H] | 4.573
C-H: CO[C]=CN + [H] | 4.799